# Calculated conformers (isolated molecules, atoms numbered as in the SMILES, hydrogens last, ±0.004 eV)

## CC[C@H]1CNCC[C@H]1N(C)C

conformer: shape | relative energy (eV)
- 1: C1-C2-C3-C4 70°; C7-C8-N9-C10 180°; C2 on C3 axial; N9 on C8 equatorial | 0.000
- 2: C1-C2-C3-C4 148°; C7-C8-N9-C10 -168°; C2 on C3 axial; N9 on C8 equatorial | 0.069
- 3: C1-C2-C3-C4 172°; C7-C8-N9-C10 52°; C2 on C3 equatorial; N9 on C8 axial | 0.158
- 4: C1-C2-C3-C4 -74°; C7-C8-N9-C10 -170°; C2 on C3 axial; N9 on C8 equatorial | 0.163
- 5: C1-C2-C3-C4 64°; C7-C8-N9-C10 52°; C2 on C3 equatorial; N9 on C8 axial | 0.200

## CC[C@H]1CNCC[C@@H]1N(C)C

- 1: C1-C2-C3-C4 62°; C7-C8-N9-C10 70°; C2 on C3 equatorial; N9 on C8 equatorial | 0.000
- 2: C1-C2-C3-C4 -70°; C7-C8-N9-C10 69°; C2 on C3 equatorial; N9 on C8 equatorial | 0.001
- 3: C1-C2-C3-C4 150°; C7-C8-N9-C10 -55°; C2 on C3 equatorial; N9 on C8 equatorial | 0.030
- 4: C1-C2-C3-C4 59°; C7-C8-N9-C10 -81°; C2 on C3 equatorial; N9 on C8 equatorial | 0.097

## NC(=O)c1cscc1C(F)(F)F

- 1: H13-N1-C2-O3 3°; N1-C2-C4-C5 157°; C7-C8-C9-F10 125° | 0.000
- 2: H13-N1-C2-O3 10°; N1-C2-C4-C5 -35°; C7-C8-C9-F10 -107° | 0.068

## CN(CO)C(=O)Cc1cccs1

- 1: C1-N2-C3-O4 -70°; N2-C3-O4-H18 -69°; C1-N2-C5-O6 -5°; N2-C5-C7-C8 -74°; C5-C7-C8-C9 -37° | 0.000
- 2: C1-N2-C3-O4 93°; N2-C3-O4-H18 70°; C1-N2-C5-O6 -162°; N2-C5-C7-C8 -78°; C5-C7-C8-C9 -29°; hydrogen bond O4-H···O6 2.23 Å | 0.008
- 3: C1-N2-C3-O4 -88°; N2-C3-O4-H18 -70°; C1-N2-C5-O6 160°; N2-C5-C7-C8 83°; C5-C7-C8-C9 -128° | 0.021
- 4: C1-N2-C3-O4 -100°; N2-C3-O4-H18 -69°; C1-N2-C5-O6 169°; N2-C5-C7-C8 85°; C5-C7-C8-C9 32°; hydrogen bond O4-H···O6 2.27 Å | 0.031
- 5: C1-N2-C3-O4 -103°; N2-C3-O4-H18 -68°; C1-N2-C5-O6 171°; N2-C5-C7-C8 -64°; C5-C7-C8-C9 128°; hydrogen bond O4-H···O6 2.24 Å | 0.038